Bond lengths and angles of CN(C)/C=C/O[Si](C)(C)C (computed, isolated molecules, atoms numbered as in the SMILES, hydrogens last):

{"bond": "C1-N2", "length_angstrom": 1.452}
{"bond": "N2-C3", "length_angstrom": 1.444}
{"bond": "N2-C4", "length_angstrom": 1.396}
{"bond": "C4=C5", "length_angstrom": 1.339}
{"bond": "C5-O6", "length_angstrom": 1.377}
{"bond": "O6-Si7", "length_angstrom": 1.657}
{"bond": "Si7-C8", "length_angstrom": 1.854}
{"bond": "Si7-C9", "length_angstrom": 1.861}
{"bond": "Si7-C10", "length_angstrom": 1.863}
{"bond": "C1-H11", "length_angstrom": 1.098}
{"bond": "C1-H12", "length_angstrom": 1.088}
{"bond": "C1-H13", "length_angstrom": 1.089}
{"bond": "C3-H14", "length_angstrom": 1.088}
{"bond": "C3-H15", "length_angstrom": 1.100}
{"bond": "C3-H16", "length_angstrom": 1.089}
{"bond": "C4-H17", "length_angstrom": 1.083}
{"bond": "C5-H18", "length_angstrom": 1.082}
{"bond": "C8-H19", "length_angstrom": 1.091}
{"bond": "C8-H20", "length_angstrom": 1.090}
{"bond": "C8-H21", "length_angstrom": 1.090}
{"bond": "C9-H22", "length_angstrom": 1.091}
{"bond": "C9-H23", "length_angstrom": 1.091}
{"bond": "C9-H24", "length_angstrom": 1.091}
{"bond": "C10-H25", "length_angstrom": 1.091}
{"bond": "C10-H26", "length_angstrom": 1.091}
{"bond": "C10-H27", "length_angstrom": 1.091}

{"angle": "C1-N2-C3", "value_degrees": 112.8}
{"angle": "C1-N2-C4", "value_degrees": 113.3}
{"angle": "C3-N2-C4", "value_degrees": 115.4}
{"angle": "N2-C4-C5", "value_degrees": 126.5}
{"angle": "C4-C5-O6", "value_degrees": 120.8}
{"angle": "C5-O6-Si7", "value_degrees": 121.2}
{"angle": "O6-Si7-C8", "value_degrees": 104.9}
{"angle": "O6-Si7-C9", "value_degrees": 109.6}
{"angle": "O6-Si7-C10", "value_degrees": 109.5}
{"angle": "C8-Si7-C9", "value_degrees": 111.4}
{"angle": "C8-Si7-C10", "value_degrees": 111.5}
{"angle": "C9-Si7-C10", "value_degrees": 109.7}